**Computed conformers (isolated molecules, atoms numbered as in the SMILES, hydrogens last, ±0.1 kcal/mol)**

NC(=O)C(=C=O)Cc1ccc(N)cc1:

{"conformer": "1", "shape": "H15-N1-C2-O3 -154°; N1-C2-C4-C5 12°; C2-C4-C7-C8 81°; C4-C7-C8-C9 98°; C10-C11-N12-H21 27°", "delta_e_kcal_per_mol": 0.00}
{"conformer": "2", "shape": "H15-N1-C2-O3 11°; N1-C2-C4-C5 -6°; C2-C4-C7-C8 176°; C4-C7-C8-C9 90°; C10-C11-N12-H21 -27°", "delta_e_kcal_per_mol": 0.02}
{"conformer": "3", "shape": "H15-N1-C2-O3 -10°; N1-C2-C4-C5 12°; C2-C4-C7-C8 81°; C4-C7-C8-C9 -84°; C10-C11-N12-H21 156°", "delta_e_kcal_per_mol": 0.05}
{"conformer": "4", "shape": "H15-N1-C2-O3 167°; N1-C2-C4-C5 -179°; C2-C4-C7-C8 -178°; C4-C7-C8-C9 88°; C10-C11-N12-H21 -157°", "delta_e_kcal_per_mol": 0.47}

NC(=O)CC(=C=O)C1CC1:

{"conformer": "1", "shape": "H11-N1-C2-O3 -5°; N1-C2-C4-C5 -41°; C2-C4-C5-C6 111°; C4-C5-C8-C9 83°", "delta_e_kcal_per_mol": 0.00}
{"conformer": "2", "shape": "H11-N1-C2-O3 169°; N1-C2-C4-C5 95°; C2-C4-C5-C6 -112°; C4-C5-C8-C9 150°", "delta_e_kcal_per_mol": 0.74}
{"conformer": "3", "shape": "H11-N1-C2-O3 179°; N1-C2-C4-C5 166°; C2-C4-C5-C6 114°; C4-C5-C8-C9 -77°", "delta_e_kcal_per_mol": 0.76}
{"conformer": "4", "shape": "H11-N1-C2-O3 -8°; N1-C2-C4-C5 -105°; C2-C4-C5-C6 108°; C4-C5-C8-C9 -152°", "delta_e_kcal_per_mol": 0.80}

NC(=O)CC(=C=O)Cc1ccccc1:

{"conformer": "1", "shape": "H15-N1-C2-O3 -161°; N1-C2-C4-C5 -36°; C2-C4-C5-C6 107°; C4-C5-C8-C9 69°; C5-C8-C9-C10 -93°", "delta_e_kcal_per_mol": 0.00}
{"conformer": "2", "shape": "H15-N1-C2-O3 171°; N1-C2-C4-C5 103°; C2-C4-C5-C6 -114°; C4-C5-C8-C9 61°; C5-C8-C9-C10 78°", "delta_e_kcal_per_mol": 0.70}
{"conformer": "3", "shape": "H15-N1-C2-O3 157°; N1-C2-C4-C5 118°; C2-C4-C5-C6 81°; C4-C5-C8-C9 52°; C5-C8-C9-C10 63°", "delta_e_kcal_per_mol": 0.95}
{"conformer": "4", "shape": "H15-N1-C2-O3 169°; N1-C2-C4-C5 161°; C2-C4-C5-C6 122°; C4-C5-C8-C9 -50°; C5-C8-C9-C10 111°", "delta_e_kcal_per_mol": 1.04}
{"conformer": "5", "shape": "H15-N1-C2-O3 -2°; N1-C2-C4-C5 -169°; C2-C4-C5-C6 118°; C4-C5-C8-C9 -50°; C5-C8-C9-C10 104°", "delta_e_kcal_per_mol": 1.24}

NC(=O)CC(=C=O)OC(F)(F)F:

{"conformer": "1", "shape": "H13-N1-C2-O3 1°; N1-C2-C4-C5 -179°; C2-C4-C5-C6 1°; C4-C5-O8-C9 95°; C5-O8-C9-F10 -176°", "delta_e_kcal_per_mol": 0.00}
{"conformer": "2", "shape": "H13-N1-C2-O3 5°; N1-C2-C4-C5 135°; C2-C4-C5-C6 103°; C4-C5-O8-C9 -97°; C5-O8-C9-F10 -64°", "delta_e_kcal_per_mol": 2.31}
{"conformer": "3", "shape": "H13-N1-C2-O3 7°; N1-C2-C4-C5 119°; C2-C4-C5-C6 102°; C4-C5-O8-C9 -98°; C5-O8-C9-F10 56°", "delta_e_kcal_per_mol": 2.33}
{"conformer": "4", "shape": "H13-N1-C2-O3 9°; N1-C2-C4-C5 97°; C2-C4-C5-C6 101°; C4-C5-O8-C9 -100°; C5-O8-C9-F10 176°", "delta_e_kcal_per_mol": 2.39}